**Electron affinities of radicals, calculated (isolated molecules, 298.15 K, ±0.03 eV)**

radical,anion,electron affinity (eV)
[CH2]C(=O)Nc1cccc(NCc2ccccc2)c1,[CH2-]C(=O)Nc1cccc(NCc2ccccc2)c1,1.937
CC(=O)Nc1cccc([N]Cc2ccccc2)c1,CC(=O)Nc1cccc([N-]Cc2ccccc2)c1,1.971
CC(=O)[N]c1cccc(NCc2ccccc2)c1,CC(=O)[N-]c1cccc(NCc2ccccc2)c1,2.705